**Geometry (calculated, gas phase, Å, at the energy minimum)**

25
C8H14O3
C -1.2410 -2.2240 -1.0807
H -0.3290 -3.8196 -2.1554
H 0.5904 3.8132 1.8514
C 0.8686 2.0856 0.9948
C -0.6056 1.8002 0.7526
C -0.7846 0.7390 -0.3292
C -0.0399 -0.5275 0.0533
H 1.2051 0.4604 2.3217
H -1.0470 1.4604 1.6929
H -1.1228 2.7184 0.4652
H 1.8790 0.0789 -0.6462
H -1.0889 -2.6026 -3.1683
H 1.9335 -1.1767 0.5824
C 1.4307 -0.2542 0.2932
C 1.6045 0.8139 1.3678
H 1.3073 2.4867 0.0713
H -2.1061 -3.7556 -2.2691
O 1.0651 3.0061 2.0591
H 2.6596 1.0367 1.5222
H -0.4972 -0.9682 0.9404
O -2.1529 -2.1247 -0.2998
H -1.8395 0.5144 -0.4788
O -0.1146 -1.4912 -1.0168
H -0.3792 1.0987 -1.2790
C -1.1955 -3.1682 -2.2451
SMILES: CC(=O)O[C@@H]1CC[C@@H](O)CC1

22
C7H13NO
H 2.0993 2.1749 -0.9870
C -1.6505 -0.1728 0.1515
H -2.6718 1.1102 -1.2733
H -1.0420 -1.7805 1.4850
H -2.6376 -0.5941 -1.7283
H 2.0282 0.5220 -1.5811
H -0.0377 -0.6291 -1.2811
H -1.7660 0.5413 0.9710
H -2.7736 -1.7423 1.1404
H -3.7287 -0.0479 -0.4554
C -0.2943 0.0297 -0.4529
N 2.8846 -0.2444 1.0743
H 3.6272 -0.5307 1.6842
H -1.6450 -2.3248 -0.0820
C -2.7382 0.0942 -0.8873
C -1.7840 -1.5877 0.7108
H 0.3317 1.6137 0.7554
C 0.5887 0.9525 -0.0672
C 3.1120 0.7826 0.2162
O 4.1839 1.3498 0.1395
C 1.9387 1.1413 -0.6861
H 1.9754 -0.6581 1.1534
SMILES: CC(C)/C=C/CC(N)=O

30
C11H14N2O3
C -2.7760 -0.3820 0.8070
C 0.4883 2.3101 0.8486
H 0.5290 -1.5639 -4.4348
H -3.2516 -0.6767 -0.1181
O 2.0380 -2.1804 -3.0626
H -1.0442 0.7062 4.0708
H 1.9465 -0.4104 -4.2467
C 1.3264 -1.1833 -3.8117
H 0.3032 -1.6925 -1.9415
H -2.8925 -0.9460 4.1386
O -0.1121 1.8514 2.0412
N 2.5690 -0.9734 -0.3091
C -3.1979 -0.9279 2.0102
C -1.7396 0.5510 0.7614
C -1.5407 0.3899 3.1648
C 1.9564 -0.3165 -1.4597
H -1.4329 0.9556 -0.1918
H 3.2979 -1.5947 -0.6347
N 1.2770 1.2914 0.2197
H -0.2426 2.6607 0.1223
H 1.8842 -1.5556 0.1608
C -1.1256 0.9332 1.9496
H 2.0165 0.8342 0.7320
C -2.5739 -0.5331 3.1919
C 1.2022 -1.2541 -2.3643
H 2.7609 0.1365 -2.0440
C 1.0381 0.8235 -1.0270
H 1.1167 3.1354 1.1712
H -4.0007 -1.6500 2.0316
O 0.1799 1.2614 -1.7757
SMILES: N[C@H](C(=O)NCOc1ccccc1)[C@H]1CO1